# Conformers of O[C@H](/C=C/Cc1ccccc1)[C@H]1CO1, computed (gas phase, atoms numbered as in the SMILES, hydrogens last, machine-learned potential, ±0.1 kcal/mol)

conformer	shape	relative energy (kcal/mol)
1	H15-O1-C2-C3 73°; O1-C2-C3-C4 3°; C3-C4-C5-C6 118°; C4-C5-C6-C7 132°; O1-C2-C12-C13 -27°	0.00
2	H15-O1-C2-C3 75°; O1-C2-C3-C4 119°; C3-C4-C5-C6 1°; C4-C5-C6-C7 -91°; O1-C2-C12-C13 -28°; hydrogen bond O1-H···O14 2.25 Å	0.09
3	H15-O1-C2-C3 65°; O1-C2-C3-C4 -113°; C3-C4-C5-C6 2°; C4-C5-C6-C7 -90°; O1-C2-C12-C13 -24°	0.21
4	H15-O1-C2-C3 77°; O1-C2-C3-C4 122°; C3-C4-C5-C6 -117°; C4-C5-C6-C7 -91°; O1-C2-C12-C13 -29°; hydrogen bond O1-H···O14 2.23 Å	0.27
5	H15-O1-C2-C3 77°; O1-C2-C3-C4 0°; C3-C4-C5-C6 -121°; C4-C5-C6-C7 60°; O1-C2-C12-C13 -30°; hydrogen bond O1-H···O14 2.22 Å	0.34